Distorted molecules: calculated positions (pm), relaxed positions (pm), forces (nN, ±0.014) and work on the way back, half of force times distance (zJ); atoms in the order of the SMILES, hydrogens last

COC[C@H](C=O)NC(C)=O

atom	x (pm)	y (pm)	z (pm)	x0 (pm)	y0 (pm)	z0 (pm)	Fx (nN)	Fy (nN)	Fz (nN)	work (zJ)
C1	-117.4	-48.4	-281.9	-132.6	-51.1	-270.4	-10.994	-4.479	6.898	129
O2	-74.0	-91.8	-156.3	-74.6	-85.3	-146.5	1.438	0.485	3.651	19
C3	42.0	-18.5	-133.5	49.8	-22.5	-127.8	-1.752	-5.661	7.424	26
C4	101.6	-53.6	4.1	97.7	-56.2	12.7	-7.583	3.525	4.035	28
C5	78.5	-197.2	42.8	97.2	-206.1	30.3	18.030	14.716	-31.823	302
O6	51.1	-259.8	121.6	42.4	-262.5	121.5	-11.445	-17.237	26.439	72
N7	11.9	16.9	119.4	18.0	3.7	115.8	-1.569	-30.729	-11.768	219
C8	39.7	122.4	151.9	31.5	134.8	147.2	-1.324	28.294	7.265	164
C9	-52.9	183.7	247.0	-52.5	183.9	262.2	0.253	2.712	8.307	63
O10	95.7	217.1	95.3	106.8	208.4	85.3	5.053	-1.193	-2.933	48
H11	-152.7	51.6	-266.6	-148.7	56.9	-277.6	1.490	1.688	-2.591	22
H12	-66.7	-111.6	-344.0	-69.3	-82.9	-353.8	2.003	0.010	-5.003	22
H13	-225.7	-103.2	-255.9	-228.1	-102.3	-276.5	2.899	1.872	-3.659	35
H14	21.3	78.8	-136.7	42.0	86.1	-137.5	-0.274	6.524	-0.574	21
H15	107.0	-58.1	-195.5	122.9	-58.8	-201.2	5.978	-1.428	-5.841	65
H16	199.3	-9.2	7.8	201.1	-21.0	21.0	1.096	-0.855	0.784	11
H17	153.4	-253.8	-54.9	151.2	-262.2	-47.8	-2.634	1.036	1.912	5
H18	-43.9	-63.6	159.5	-37.6	-58.2	172.4	1.062	3.936	0.407	17
H19	-115.6	267.7	223.2	-117.1	263.8	226.4	-0.105	0.088	-2.443	-4
H20	6.7	236.5	328.3	13.4	225.9	337.8	-0.284	-1.208	-1.319	-1
H21	-114.8	121.3	305.4	-113.6	105.7	306.7	-1.338	-2.095	0.834	16

Sum of the work: 1279 zJ. Energy above the relaxed shape: 1300 zJ

CC(=O)OC/C(O)=C/B(O)O

atom	x (pm)	y (pm)	z (pm)	x0 (pm)	y0 (pm)	z0 (pm)	Fx (nN)	Fy (nN)	Fz (nN)	work (zJ)
C1	48.0	187.4	297.0	59.4	178.9	296.7	6.751	-2.794	-0.548	50
C2	106.4	88.6	175.9	101.7	93.7	181.0	-12.052	2.282	14.350	71
O3	183.9	119.3	99.1	173.3	128.4	90.8	5.086	-0.321	-6.083	-3
O4	20.6	-32.0	215.2	48.4	-29.9	191.3	8.627	-0.191	-9.775	237
C5	81.3	-115.1	86.9	79.0	-119.3	83.0	-4.078	-5.356	-0.258	16
C6	-22.8	-103.0	-35.0	-19.4	-103.5	-28.9	0.261	-3.945	15.773	50
O7	-136.9	-147.4	16.5	-139.1	-155.8	3.9	-5.359	-0.311	-8.298	59
C8	2.5	-53.1	-145.3	10.4	-44.5	-146.4	9.713	9.344	-11.622	85
B9	-81.9	-17.9	-269.4	-90.3	-29.0	-261.6	-6.879	-6.428	6.183	89
O10	-77.3	38.5	-385.6	-63.5	30.2	-381.7	-0.087	1.488	-2.488	-12
O11	-214.1	-80.7	-247.2	-217.8	-78.0	-243.8	11.750	-1.391	11.187	-5
H12	100.3	286.0	281.9	108.0	275.6	290.0	-1.572	-1.402	0.868	5
H13	87.2	128.6	390.9	85.4	129.7	390.2	-1.013	2.460	-2.535	3
H14	-57.2	183.4	302.0	-48.7	191.1	294.8	-1.673	0.517	-0.438	-4
H15	73.5	-225.2	112.5	70.3	-218.9	125.6	-0.779	2.007	0.538	11
H16	188.6	-115.5	58.1	179.9	-100.7	47.6	-1.080	2.426	0.921	18
H17	-200.4	-140.9	-82.2	-200.1	-141.7	-70.1	2.700	-0.423	6.192	38
H18	112.2	-0.5	-135.8	111.0	-5.4	-153.9	-3.900	-2.271	-1.140	18
H19	10.6	65.1	-396.1	26.1	63.0	-388.3	3.290	1.778	-1.679	17
H20	-267.0	-65.1	-310.7	-273.9	-63.9	-320.3	-9.702	2.532	-11.147	88

Sum of the work: 832 zJ. Energy above the relaxed shape: 895 zJ

CC(=O)OCC(=O)[C@H](O)Br

atom	x (pm)	y (pm)	z (pm)	x0 (pm)	y0 (pm)	z0 (pm)	Fx (nN)	Fy (nN)	Fz (nN)	work (zJ)
C1	-141.5	-217.2	185.2	-130.8	-206.7	179.5	14.073	27.097	17.145	169
C2	-50.2	-119.2	85.1	-47.3	-128.3	83.6	-0.679	-5.279	3.679	20
O3	65.5	-91.5	94.1	69.1	-99.7	97.1	2.657	0.947	2.271	4
O4	-112.4	-94.8	-22.5	-118.5	-89.1	-24.0	-4.525	0.253	-4.037	18
C5	-32.9	-25.9	-124.3	-41.5	-14.3	-117.4	-4.057	3.909	8.984	71
C6	3.9	105.8	-47.7	13.3	111.6	-52.8	10.505	-7.418	-9.552	52
O7	-54.9	188.2	1.8	-52.9	181.6	19.9	-10.134	7.300	6.939	29
C8	145.6	156.1	-74.5	155.1	153.4	-85.6	-13.354	-40.147	-24.973	129
O9	182.0	237.6	-20.6	195.5	259.3	-12.1	15.098	44.146	32.204	718
Br10	136.4	223.9	-262.9	142.7	195.3	-281.9	-1.445	0.187	-5.280	43
H11	-214.8	-139.2	217.2	-207.9	-141.6	220.3	0.356	-2.399	0.359	5
H12	-56.8	-242.6	260.2	-68.1	-244.4	259.5	-3.429	0.323	-1.339	20
H13	-163.3	-278.9	133.3	-180.2	-288.5	127.7	-8.974	-22.227	-17.578	232
H14	39.1	-91.5	-148.6	39.7	-74.9	-157.4	4.650	-2.295	-2.198	-8
H15	-107.4	0.0	-187.1	-109.7	13.2	-197.3	-2.858	0.864	-4.693	33
H16	223.6	85.2	-91.2	226.7	72.1	-81.9	0.112	-2.706	-0.477	16
H17	110.9	304.2	17.4	114.9	301.0	22.3	2.005	-2.558	-1.453	5

Sum of the work: 1554 zJ. Energy above the relaxed shape: 1299 zJ

COCC/C(=N/CCCO)OC

atom	x (pm)	y (pm)	z (pm)	x0 (pm)	y0 (pm)	z0 (pm)	Fx (nN)	Fy (nN)	Fz (nN)	work (zJ)
C1	212.3	235.4	263.5	207.3	229.6	266.3	-6.299	-7.540	2.522	41
O2	206.0	215.0	130.4	211.6	207.9	127.0	1.757	-1.928	-5.487	21
C3	107.9	120.5	84.2	106.6	124.2	84.8	-2.220	5.183	0.439	11
C4	126.7	97.6	-73.3	124.5	98.2	-63.8	-0.391	-2.183	5.831	27
C5	9.3	18.0	-118.7	9.4	17.3	-115.8	3.540	-3.963	0.570	2
N6	12.5	-110.5	-122.8	18.6	-109.0	-122.3	2.298	2.066	0.072	9
C7	-105.2	-180.3	-163.6	-99.7	-186.3	-159.2	6.470	-8.837	4.853	55
C8	-173.9	-232.4	-40.1	-176.4	-229.2	-34.3	0.691	3.005	5.372	20
C9	-86.0	-322.7	65.4	-95.2	-318.1	58.4	-10.935	-3.518	-6.018	63
O10	7.7	-259.6	123.2	14.8	-251.4	117.8	11.328	7.332	-0.874	73
O11	-101.4	78.0	-143.7	-108.0	80.0	-144.6	-4.359	2.042	-1.983	17
C12	-104.8	216.3	-167.3	-108.1	220.8	-165.2	-2.238	1.762	2.106	10
H13	117.7	276.6	291.6	114.1	279.0	295.5	-0.940	1.510	1.335	6
H14	291.2	291.0	287.1	291.3	293.4	291.9	4.934	3.640	1.545	8
H15	211.3	133.4	324.3	215.5	135.3	321.0	0.821	2.706	-1.672	7
H16	110.9	31.7	143.3	108.1	29.2	139.5	0.245	-1.433	0.267	1
H17	9.2	178.5	114.6	9.8	172.0	105.1	1.795	-2.495	-1.657	17
H18	217.8	38.3	-77.3	215.3	40.6	-79.5	-0.076	0.452	-0.954	2
H19	131.7	194.5	-112.1	135.1	193.3	-115.7	0.683	1.897	-1.545	3
H20	-166.5	-132.8	-222.6	-165.4	-130.4	-225.9	-5.096	4.262	-5.125	11
H21	-68.6	-279.7	-211.0	-64.7	-275.3	-211.8	-0.734	2.700	0.050	4
H22	-262.2	-279.7	-70.0	-265.8	-283.8	-65.7	-2.181	-1.891	-0.436	7
H23	-207.1	-143.1	22.9	-209.5	-140.5	20.1	0.438	-1.365	-1.187	-1
H24	-62.9	-406.6	-0.6	-60.9	-406.4	3.0	1.255	-0.942	0.358	2
H25	-157.7	-362.6	144.1	-157.6	-353.3	140.5	0.966	0.704	-1.507	6
H26	67.6	-211.9	42.8	61.0	-206.9	45.6	-3.639	-2.504	4.632	12
H27	-209.6	241.9	-190.6	-210.9	246.6	-188.2	0.861	-0.491	-0.178	-2
H28	-84.3	267.8	-72.2	-76.8	274.7	-75.9	0.323	0.127	-0.642	3
H29	-40.9	253.3	-245.1	-44.3	248.3	-249.0	0.699	-0.304	-0.682	1

Sum of the work: 436 zJ. Energy above the relaxed shape: 433 zJ

C=C(C)/C=C/[C@H](S)C=O

atom	x (pm)	y (pm)	z (pm)	x0 (pm)	y0 (pm)	z0 (pm)	Fx (nN)	Fy (nN)	Fz (nN)	work (zJ)
C1	-65.0	56.2	-292.3	-68.9	53.9	-294.3	3.190	-8.321	-2.237	6
C2	-0.3	-30.8	-198.5	-16.7	-8.0	-187.4	-19.458	38.457	4.953	625
C3	49.8	-138.7	-197.5	54.6	-139.4	-199.0	16.892	-23.886	0.869	48
C4	-34.1	51.0	-57.0	-29.0	53.8	-55.7	-2.473	4.580	-14.240	-9
C5	8.7	11.1	49.3	18.7	1.8	58.1	5.817	-9.367	13.589	132
C6	-11.2	66.0	183.2	2.2	68.2	190.8	3.545	3.995	0.661	31
S7	159.8	113.0	259.8	169.2	106.6	255.4	1.823	-1.277	-4.040	22
C8	-43.8	-19.8	291.6	-61.4	-24.8	291.3	-12.207	-3.897	4.910	116
O9	-152.4	14.1	366.2	-151.8	7.7	364.2	9.165	-2.694	-4.445	16
H10	-132.0	142.7	-288.7	-119.9	148.7	-284.4	1.273	-0.621	1.280	9
H11	-61.2	1.1	-391.7	-61.7	11.0	-393.3	-0.416	2.087	0.919	10
H12	160.1	-156.5	-169.4	157.7	-131.0	-164.5	-1.165	1.996	-0.222	26
H13	53.2	-167.2	-294.1	55.6	-173.6	-302.3	-0.124	-3.600	-5.324	33
H14	18.0	-211.7	-131.6	5.9	-215.7	-138.0	-2.765	-2.566	1.817	16
H15	-75.5	155.4	-55.5	-81.1	149.0	-52.2	0.028	-1.913	-1.302	4
H16	55.9	-91.2	59.1	72.0	-92.6	57.7	-0.335	1.519	-0.692	-3
H17	-61.3	161.0	186.7	-56.7	159.3	183.3	-1.102	0.064	-0.087	-2
H18	122.2	156.5	373.3	128.3	151.0	375.0	-1.626	1.080	2.785	-6
H19	-14.9	-136.3	286.3	-16.9	-125.8	295.5	-0.061	4.362	0.808	27

Sum of the work: 1100 zJ. Energy above the relaxed shape: 1024 zJ